**Electron affinities of radicals, calculated (isolated molecules, 298.15 K, ±0.5 kcal/mol)**

| radical | anion | electron affinity (kcal/mol) |
| --- | --- | --- |
| [NH]c1ccsc1CCO | [NH-]c1ccsc1CCO | 41.3 |
| Nc1ccsc1CC[O] | Nc1ccsc1CC[O-] | 58.7 |
| COC(=S)C[CH]C#N | COC(=S)C[CH-]C#N | 44.5 |